Electron affinities of radicals (calculated, isolated molecules, 298.15 K, from a machine-learned potential, ±1.9 kJ/mol):

| radical | anion | electron affinity (kJ/mol) |
| --- | --- | --- |
| [NH]C(=O)c1ncns1 | [NH-]C(=O)c1ncns1 | 349.8 |